Heats of reaction, calculated (gas phase, 298.15 K, ±0.8 kcal/mol)

reaction: type; heat of reaction (kcal/mol); Gibbs energy of reaction (kcal/mol); log10 K
CNC(=O)c1cccc(C(=O)O)c1 + CO (methanol) → CNC(=O)c1cccc(C(=O)OC)c1 + O (water): esterification with methanol; -5.0; -3.8; 2.8
CNC(=O)c1cccc(C(=O)O)c1 + C (methane) → CNC=O + Cc1cccc(C(=O)O)c1: exchange of groups with methane; 8.3; 5.2; -3.8